# Reaction enthalpies from bond strengths (calculated, gas phase, 298.15 K, bond dissociation enthalpies in kJ/mol, from a machine-learned potential, ±2 kJ/mol)

NCCN=CCC=O + hydrogen, [H][H] -> ethylamine, CCN + N=CCC=O: ΔH -45 kJ/mol
  broken: C-N in NCCN=CCC=O 324, H-H in hydrogen, [H][H] 435
  formed: C-H in ethylamine, CCN 426, N-H in N=CCC=O 378

CSCS(=O)(=O)NCC#N + water, O -> methanol, CO + N#CCNS(=O)(=O)CS: ΔH 60 kJ/mol
  broken: C-S in CSCS(=O)(=O)NCC#N 319, O-H in water, O 496
  formed: C-O in methanol, CO 384, S-H in N#CCNS(=O)(=O)CS 371

CN=C(CN)N(C)C + hydrogen, [H][H] -> CN=CCN + dimethylamine, CNC: ΔH -20 kJ/mol
  broken: C-N in CN=C(CN)N(C)C 343, H-H in hydrogen, [H][H] 435
  formed: C-H in CN=CCN 405, N-H in dimethylamine, CNC 393

CC(=O)CC(=O)Cc1cccs1 + hydrogen bromide, Br -> CC(=O)CC(=O)Br + 2-methylthiophene, Cc1cccs1: ΔH 12 kJ/mol
  broken: C-C in CC(=O)CC(=O)Cc1cccs1 296, Br-H in hydrogen bromide, Br 365
  formed: C-Br in CC(=O)CC(=O)Br 285, C-H in 2-methylthiophene, Cc1cccs1 364